# Computed reaction enthalpies from bond strengths (gas phase, 298.15 K, bond dissociation enthalpies in kcal/mol, ±0.6 kcal/mol)

C#Cc1cscc1Cc1ccccc1 + F (hydrogen fluoride) -> Fc1cscc1Cc1ccccc1 + C#C (acetylene): ΔH 20.5 kcal/mol
  broken: C-C in C#Cc1cscc1Cc1ccccc1 143.3, F-H in F (hydrogen fluoride) 136.3
  formed: C-F in Fc1cscc1Cc1ccccc1 125.9, C-H in C#C (acetylene) 133.2